**Vibrations, calculated (gas phase, harmonic)**

CSCSCc1ccc(F)cc1, C9H11FS2:

Harmonic vibrations (cm^-1): 27, 43, 52, 87, 124, 152, 167, 220, 297, 314, 338, 372, 422, 424, 481, 539, 643, 667, 694, 727, 750, 768, 779, 808, 832, 853, 857, 904, 960, 978, 980, 995, 1035, 1109, 1162, 1177, 1192, 1228, 1235, 1265, 1278, 1320, 1340, 1353, 1431, 1446, 1470, 1473, 1494, 1551, 1643, 1658, 3044, 3057, 3062, 3118, 3121, 3134, 3151, 3182, 3184, 3215, 3216
Zero-point energy: 470 kJ/mol
Entropy at 298.15 K (vibrations below 60 cm^-1 counted as 60): 472.6 J/(mol K)
Rotational constants (GHz): 1.498, 0.357, 0.314

CSCSCc1ccco1, C7H10OS2:

Harmonic vibrations (cm^-1): 27, 44, 65, 104, 137, 165, 184, 280, 321, 338, 367, 610, 627, 670, 720, 722, 746, 752, 771, 803, 826, 877, 886, 902, 956, 979, 995, 1028, 1100, 1153, 1182, 1194, 1233, 1246, 1281, 1299, 1353, 1426, 1431, 1451, 1473, 1494, 1547, 1635, 3044, 3058, 3072, 3122, 3132, 3134, 3150, 3255, 3267, 3293
Zero-point energy: 412 kJ/mol
Entropy at 298.15 K (vibrations below 60 cm^-1 counted as 60): 441.9 J/(mol K)
Rotational constants (GHz): 2.052, 0.564, 0.488

CSCSCc1cccs1, C7H10S3:

Harmonic vibrations (cm^-1): 25, 47, 64, 101, 120, 177, 193, 256, 281, 312, 348, 495, 569, 610, 663, 704, 712, 732, 746, 763, 786, 829, 846, 870, 910, 919, 978, 989, 1057, 1096, 1135, 1155, 1220, 1230, 1271, 1286, 1354, 1393, 1445, 1462, 1476, 1480, 1492, 1574, 3037, 3042, 3066, 3112, 3123, 3126, 3144, 3206, 3224, 3254
Zero-point energy: 404 kJ/mol
Entropy at 298.15 K (vibrations below 60 cm^-1 counted as 60): 451.3 J/(mol K)
Rotational constants (GHz): 1.274, 0.619, 0.475

CSC[SiH3], C2H8SSi:

Harmonic vibrations (cm^-1): 47, 127, 152, 191, 259, 527, 559, 737, 739, 808, 832, 941, 963, 968, 977, 986, 1096, 1168, 1355, 1442, 1474, 1490, 2253, 2265, 2268, 3026, 3041, 3081, 3128, 3144
Zero-point energy: 240 kJ/mol
Entropy at 298.15 K (vibrations below 60 cm^-1 counted as 60): 345.1 J/(mol K)
Rotational constants (GHz): 14.916, 1.913, 1.768

CSCc1ccc(C#N)cc1, C9H9NS:

Harmonic vibrations (cm^-1): 33, 53, 90, 134, 159, 188, 238, 300, 341, 407, 416, 485, 548, 560, 654, 680, 724, 744, 771, 841, 852, 854, 876, 974, 978, 989, 1005, 1041, 1125, 1176, 1198, 1219, 1232, 1273, 1320, 1347, 1358, 1442, 1470, 1477, 1490, 1546, 1613, 1659, 2280, 3041, 3054, 3111, 3129, 3148, 3181, 3187, 3209, 3211
Zero-point energy: 409 kJ/mol
Entropy at 298.15 K (vibrations below 60 cm^-1 counted as 60): 432.3 J/(mol K)
Rotational constants (GHz): 2.674, 0.450, 0.436

CSCc1ccc(C(F)(F)F)cc1, C9H9F3S:

Harmonic vibrations (cm^-1): 7, 33, 47, 86, 129, 173, 194, 224, 268, 330, 346, 406, 417, 421, 510, 584, 598, 627, 644, 704, 742, 766, 778, 838, 854, 856, 877, 974, 978, 991, 1005, 1038, 1090, 1125, 1176, 1177, 1205, 1207, 1231, 1274, 1337, 1349, 1358, 1359, 1447, 1470, 1477, 1490, 1558, 1630, 1668, 3041, 3054, 3110, 3129, 3147, 3179, 3185, 3210, 3211
Zero-point energy: 427 kJ/mol
Entropy at 298.15 K (vibrations below 60 cm^-1 counted as 60): 469.8 J/(mol K)
Rotational constants (GHz): 1.807, 0.300, 0.295